## Calculated enthalpies of homolysis of COC(C)(O)S(C)=O (isolated molecules, 298.15 K, some bonds left out, from a machine-learned potential, ±0.02 eV)

bond: radicals formed | enthalpy of homolysis (eV)
- C-O: C[O] + C[C](O)S(C)=O | 3.713
- C-C: CO[C](O)S(C)=O + [CH3] | 3.805
- C-O: CO[C](C)S(C)=O + [OH] | 4.402
- C-S: CO[C](C)O + C[S]=O | 2.289
- C-S: COC(C)(O)[S]=O + [CH3] | 2.406
- C-H: [CH2]OC(C)(O)S(C)=O + [H] | 4.240
- C-H: [CH2]C(O)(OC)S(C)=O + [H] | 4.383
- C-H: [CH2]S(=O)C(C)(O)OC + [H] | 4.439